# Conformers, calculated (gas phase, atoms numbered as in the SMILES, hydrogens last, ±0.1 kcal/mol)

## CC(=O)NN1CC[C@@H](C=O)CC1=O

conformer  shape                                                    relative energy (kcal/mol)
1          C1-C2-N4-N5 164°; C2-N4-N5-C6 87°; C7-C8-C9-O10 -1°      0.00
2          C1-C2-N4-N5 169°; C2-N4-N5-C6 81°; C7-C8-C9-O10 -10°     0.69
3          C1-C2-N4-N5 -163°; C2-N4-N5-C6 -89°; C7-C8-C9-O10 -27°   0.91
4          C1-C2-N4-N5 -166°; C2-N4-N5-C6 -82°; C7-C8-C9-O10 -119°  1.11
5          C1-C2-N4-N5 168°; C2-N4-N5-C6 85°; C7-C8-C9-O10 -117°    1.25

## CC(=O)NN1CC[C@@H](N(C)C)CC1=O

conformer  shape                                                    relative energy (kcal/mol)
1          C1-C2-N4-N5 164°; C2-N4-N5-C6 86°; C7-C8-N9-C10 -65°     0.00
2          C1-C2-N4-N5 -166°; C2-N4-N5-C6 -81°; C7-C8-N9-C10 -166°  0.34
3          C1-C2-N4-N5 -161°; C2-N4-N5-C6 -89°; C7-C8-N9-C10 164°   0.73
4          C1-C2-N4-N5 20°; C2-N4-N5-C6 -118°; C7-C8-N9-C10 -62°    1.93
5          C1-C2-N4-N5 -20°; C2-N4-N5-C6 110°; C7-C8-N9-C10 -66°    2.24